**Calculated reaction energies (isolated molecules, 298.15 K, machine-learned potential, ±0.7 kcal/mol)**

reaction,reaction enthalpy (kcal/mol)
CC(=O)OCCC(C)C(C)C + ClCl ⇌ CC(=O)OCCC(CCl)C(C)C + Cl,-28.7
CC(=O)OCCC(C)C(C)C + O ⇌ CC(=O)O + CC(C)C(C)CCO,4.6